Reaction enthalpies from bond strengths, calculated (isolated molecules, 298.15 K, bond dissociation enthalpies in kcal/mol, machine-learned potential, ±0.5 kcal/mol):

N#CCC(N)CO + O -> N#CCC(N)(O)CO + [H][H]: ΔH 10.9 kcal/mol
  broken: C-H in N#CCC(N)CO 93.0, O-H in O 118.6
  formed: C-O in N#CCC(N)(O)CO 96.6, H-H in [H][H] 104.1

N#CCCC(N)C#N + CCl -> CC(N)C#N + N#CCCCl: ΔH 0.0 kcal/mol
  broken: C-C in N#CCCC(N)C#N 75.2, C-Cl in CCl 83.6
  formed: C-C in CC(N)C#N 74.8, C-Cl in N#CCCCl 84.0